## Calculated enthalpies of homolysis (gas phase, 298.15 K, some bonds left out, ±0.5 kcal/mol)

### CCc1nc2cc(OC(F)(F)F)c(C#N)cc2[nH]1

bond	radicals formed	enthalpy of homolysis (kcal/mol)
C-C	CCc1nc2cc(OC(F)(F)F)[c]cc2[nH]1 + [C]#N	134.6
C-F	CCc1nc2cc(O[C](F)F)c(C#N)cc2[nH]1 + [F] (fluorine atom)	127.9
C-H	CCc1nc2[c]c(OC(F)(F)F)c(C#N)cc2[nH]1 + [H] (hydrogen atom)	117.3
C-H	CCc1nc2cc(OC(F)(F)F)c(C#N)[c]c2[nH]1 + [H] (hydrogen atom)	115.5
C-C	[CH2]C (ethyl radical) + N#Cc1cc2[nH][c]nc2cc1OC(F)(F)F	110.5
C-O	CCc1nc2c[c]c(C#N)cc2[nH]1 + [O]C(F)(F)F	110.0
C-H	[CH2]Cc1nc2cc(OC(F)(F)F)c(C#N)cc2[nH]1 + [H] (hydrogen atom)	101.7
N-H	CCC1=Nc2cc(OC(F)(F)F)c(C#N)cc2[N]1 + [H] (hydrogen atom)	100.2
C-H	C[CH]c1nc2cc(OC(F)(F)F)c(C#N)cc2[nH]1 + [H] (hydrogen atom)	87.4
C-O	CCc1nc2cc([O])c(C#N)cc2[nH]1 + F[C](F)F	79.5
C-C	[CH3] (methyl radical) + [CH2]c1nc2cc(OC(F)(F)F)c(C#N)cc2[nH]1	79.2

### CCc1nc[nH]n1

bond	radicals formed	enthalpy of homolysis (kcal/mol)
C-H	CCc1n[c][nH]n1 + [H] (hydrogen atom)	117.8
C-C	[CH2]C (ethyl radical) + [c]1nc[nH]n1	111.3
N-H	CCC1=N[N]C=N1 + [H] (hydrogen atom)	105.9
C-H	[CH2]Cc1nc[nH]n1 + [H] (hydrogen atom)	102.1
C-H	C[CH]c1nc[nH]n1 + [H] (hydrogen atom)	90.0
C-C	[CH3] (methyl radical) + [CH2]c1nc[nH]n1	81.1

### CCc1ncc(C(C)=O)nc1SCC(C)COC(F)(F)F

bond	radicals formed	enthalpy of homolysis (kcal/mol)
C-F	CCc1ncc(C(C)=O)nc1SCC(C)CO[C](F)F + [F] (fluorine atom)	128.7
C-H	CCc1n[c]c(C(C)=O)nc1SCC(C)COC(F)(F)F + [H] (hydrogen atom)	109.5
C-O	CCc1ncc(C(C)=O)nc1SCC(C)C[O] + F[C](F)F	105.0
C-H	[CH2]C(COC(F)(F)F)CSc1nc(C(C)=O)cnc1CC + [H] (hydrogen atom)	102.2
C-H	[CH2]Cc1ncc(C(C)=O)nc1SCC(C)COC(F)(F)F + [H] (hydrogen atom)	102.1
C-C	[CH2]C (ethyl radical) + CC(=O)c1cn[c]c(SCC(C)COC(F)(F)F)n1	99.9
C-H	CCc1ncc(C(C)=O)nc1SCC(C)[CH]OC(F)(F)F + [H] (hydrogen atom)	99.6
C-O	[CH2]C(C)CSc1nc(C(C)=O)cnc1CC + [O]C(F)(F)F	99.4
C-H	CCc1ncc(C(C)=O)nc1SC[C](C)COC(F)(F)F + [H] (hydrogen atom)	97.3
C-H	CCc1ncc(C(C)=O)nc1S[CH]C(C)COC(F)(F)F + [H] (hydrogen atom)	95.2
C-H	[CH2]C(=O)c1cnc(CC)c(SCC(C)COC(F)(F)F)n1 + [H] (hydrogen atom)	94.9
C-C	CCc1nc[c]nc1SCC(C)COC(F)(F)F + C[C]=O (acetyl radical)	94.4
C-C	C[CH]CSc1nc(C(C)=O)cnc1CC + [CH2]OC(F)(F)F	89.4
C-C	CCc1ncc(C(C)=O)nc1SC[CH]COC(F)(F)F + [CH3] (methyl radical)	89.1
C-C	CCc1ncc([C]=O)nc1SCC(C)COC(F)(F)F + [CH3] (methyl radical)	88.3
C-S	CCc1[c]nc(C(C)=O)cn1 + CC(C[S])COC(F)(F)F	85.4
C-C	[CH2]Sc1nc(C(C)=O)cnc1CC + C[CH]COC(F)(F)F	83.6
C-C	[CH3] (methyl radical) + [CH2]c1ncc(C(C)=O)nc1SCC(C)COC(F)(F)F	77.3
C-S	CCc1ncc(C(C)=O)nc1[S] + [CH2]C(C)COC(F)(F)F	75.2

### CCc1nccc2ccc(NCN)cc12

bond	radicals formed	enthalpy of homolysis (kcal/mol)
C-H	CCc1nc[c]c2ccc(NCN)cc12 + [H] (hydrogen atom)	113.4
C-H	CCc1nccc2[c]cc(NCN)cc12 + [H] (hydrogen atom)	113.1
C-H	CCc1nccc2c[c]c(NCN)cc12 + [H] (hydrogen atom)	112.6
C-H	CCc1nccc2ccc(NCN)[c]c12 + [H] (hydrogen atom)	111.7
C-H	CCc1n[c]cc2ccc(NCN)cc12 + [H] (hydrogen atom)	108.5
N-H	CCc1nccc2ccc(NC[NH])cc12 + [H] (hydrogen atom)	101.5
C-H	[CH2]Cc1nccc2ccc(NCN)cc12 + [H] (hydrogen atom)	101.4
C-N	CCc1nccc2cc[c]cc12 + [NH]CN	101.3
C-C	[CH2]C (ethyl radical) + NCNc1ccc2ccn[c]c2c1	96.9
C-H	CCc1nccc2ccc(N[CH]N)cc12 + [H] (hydrogen atom)	91.3
N-H	CCc1nccc2ccc([N]CN)cc12 + [H] (hydrogen atom)	88.1
C-N	[CH2]Nc1ccc2ccnc(CC)c2c1 + [NH2] (amino radical)	80.0
C-C	[CH3] (methyl radical) + [CH2]c1nccc2ccc(NCN)cc12	77.5
C-N	CCc1nccc2ccc([NH])cc12 + [CH2]N	68.6

### CCc1nccnn1

bond	radicals formed	enthalpy of homolysis (kcal/mol)
C-H	CCc1nc[c]nn1 + [H] (hydrogen atom)	109.1
C-H	CCc1n[c]cnn1 + [H] (hydrogen atom)	104.6
C-C	[CH2]C (ethyl radical) + [c]1nccnn1	103.4
C-H	[CH2]Cc1nccnn1 + [H] (hydrogen atom)	102.3
C-H	C[CH]c1nccnn1 + [H] (hydrogen atom)	88.5
C-C	[CH3] (methyl radical) + [CH2]c1nccnn1	80.6

### CCc1ncnc(C(C)(C)CCO)n1

bond	radicals formed	enthalpy of homolysis (kcal/mol)
C-H	CCc1n[c]nc(C(C)(C)CCO)n1 + [H] (hydrogen atom)	107.2
O-H	CCc1ncnc(C(C)(C)CC[O])n1 + [H] (hydrogen atom)	106.0
C-H	[CH2]C(C)(CCO)c1ncnc(CC)n1 + [H] (hydrogen atom)	102.4
C-H	[CH2]Cc1ncnc(C(C)(C)CCO)n1 + [H] (hydrogen atom)	102.4
C-C	[CH2]C (ethyl radical) + CC(C)(CCO)c1n[c]ncn1	101.5
C-C	CCc1n[c]ncn1 + C[C](C)CCO	99.9
C-H	CCc1ncnc(C(C)(C)[CH]CO)n1 + [H] (hydrogen atom)	98.6
C-O	[CH2]CC(C)(C)c1ncnc(CC)n1 + [OH] (hydroxyl radical)	94.5
C-H	CCc1ncnc(C(C)(C)C[CH]O)n1 + [H] (hydrogen atom)	92.1
C-H	C[CH]c1ncnc(C(C)(C)CCO)n1 + [H] (hydrogen atom)	89.3
C-C	[CH2]C(C)(C)c1ncnc(CC)n1 + [CH2]O	88.3
C-C	[CH3] (methyl radical) + [CH2]c1ncnc(C(C)(C)CCO)n1	82.0
C-C	CCc1ncnc([C](C)CCO)n1 + [CH3] (methyl radical)	74.5

### CCc1ncnc(N)n1

bond	radicals formed	enthalpy of homolysis (kcal/mol)
C-N	CCc1n[c]ncn1 + [NH2] (amino radical)	113.5
N-H	CCc1ncnc([NH])n1 + [H] (hydrogen atom)	109.5
C-H	CCc1n[c]nc(N)n1 + [H] (hydrogen atom)	107.3
C-H	[CH2]Cc1ncnc(N)n1 + [H] (hydrogen atom)	102.3
C-C	[CH2]C (ethyl radical) + Nc1n[c]ncn1	101.2
C-H	C[CH]c1ncnc(N)n1 + [H] (hydrogen atom)	89.7
C-C	[CH3] (methyl radical) + [CH2]c1ncnc(N)n1	82.0

### CCc1ncnc(O)n1

bond	radicals formed	enthalpy of homolysis (kcal/mol)
C-O	CCc1n[c]ncn1 + [OH] (hydroxyl radical)	119.0
O-H	CCc1ncnc([O])n1 + [H] (hydrogen atom)	111.9
C-H	CCc1n[c]nc(O)n1 + [H] (hydrogen atom)	108.2
C-C	[CH2]C (ethyl radical) + Oc1n[c]ncn1	102.5
C-H	[CH2]Cc1ncnc(O)n1 + [H] (hydrogen atom)	102.4
C-H	C[CH]c1ncnc(O)n1 + [H] (hydrogen atom)	89.3
C-C	[CH3] (methyl radical) + [CH2]c1ncnc(O)n1	81.8